## Isomers (computed, gas phase, 298.15 K)

### C5H7NO3 (±0.4 kcal/mol)

isomer,relative enthalpy (kcal/mol)
C#CC[C@@H](C)O[N+](=O)[O-],109.1
O=CCN(C=O)CC=O,0.0
CC#CCCO[N+](=O)[O-],108.8

### C3H4F3N (±0.17 kcal/mol)

isomer,relative enthalpy (kcal/mol)
FC(F)[N@@]1C[C@@H]1F,0.0
FC(F)[N@@]1C[C@H]1F,3.5